**Conformers, calculated (gas phase, atoms numbered as in the SMILES, hydrogens last, ±0.4 kJ/mol)**

**Cc1cnoc1[C@@H](CO[C@@H](C#N)S[C@H](C)S(N)(=O)=O)c1nnon1**

| conformer | shape | energy above the lowest (kJ/mol) |
| --- | --- | --- |
| 1 | O5-C6-C7-C8 84°; C6-C7-C8-O9 58°; C7-C8-O9-C10 -166°; C8-O9-C10-C11 -56°; O9-C10-S13-C14 47° | 0.00 |
| 2 | O5-C6-C7-C8 107°; C6-C7-C8-O9 -60°; C7-C8-O9-C10 163°; C8-O9-C10-C11 91°; O9-C10-S13-C14 52° | 3.74 |
| 3 | O5-C6-C7-C8 102°; C6-C7-C8-O9 56°; C7-C8-O9-C10 176°; C8-O9-C10-C11 165°; O9-C10-S13-C14 -83° | 19.52 |
| 4 | O5-C6-C7-C8 -50°; C6-C7-C8-O9 -176°; C7-C8-O9-C10 170°; C8-O9-C10-C11 82°; O9-C10-S13-C14 48° | 20.53 |
| 5 | O5-C6-C7-C8 115°; C6-C7-C8-O9 -62°; C7-C8-O9-C10 163°; C8-O9-C10-C11 163°; O9-C10-S13-C14 144° | 27.96 |

**Cc1cnoc1[C@@H](CO[C@H](C#N)S[C@H](C)S(N)(=O)=O)c1nnon1**

| conformer | shape | energy above the lowest (kJ/mol) |
| --- | --- | --- |
| 1 | O5-C6-C7-C8 36°; C6-C7-C8-O9 82°; C7-C8-O9-C10 -72°; C8-O9-C10-C11 -72°; O9-C10-S13-C14 -168° | 0.00 |
| 2 | O5-C6-C7-C8 129°; C6-C7-C8-O9 -62°; C7-C8-O9-C10 174°; C8-O9-C10-C11 -72°; O9-C10-S13-C14 -84° | 3.85 |
| 3 | O5-C6-C7-C8 -179°; C6-C7-C8-O9 54°; C7-C8-O9-C10 145°; C8-O9-C10-C11 33°; O9-C10-S13-C14 -105°; hydrogen bond N17-H···N21 2.07 Å | 6.84 |
| 4 | O5-C6-C7-C8 101°; C6-C7-C8-O9 -173°; C7-C8-O9-C10 167°; C8-O9-C10-C11 59°; O9-C10-S13-C14 -80° | 9.61 |
| 5 | O5-C6-C7-C8 47°; C6-C7-C8-O9 79°; C7-C8-O9-C10 -73°; C8-O9-C10-C11 -75°; O9-C10-S13-C14 171° | 13.19 |

**C#Cc1cn([C@@H](C#C)[C@@H](O)N(C)C)nn1**

| conformer | shape | energy above the lowest (kJ/mol) |
| --- | --- | --- |
| 1 | C4-N5-C6-C7 -12°; N5-C6-C9-O10 70°; C6-C9-O10-H21 -46°; C6-C9-N11-C12 -64°; hydrogen bond O10-H···N14 2.01 Å | 0.00 |
| 2 | C4-N5-C6-C7 -1°; N5-C6-C9-O10 71°; C6-C9-O10-H21 -51°; C6-C9-N11-C12 171°; hydrogen bond O10-H···N14 1.99 Å | 0.04 |
| 3 | C4-N5-C6-C7 -58°; N5-C6-C9-O10 -58°; C6-C9-O10-H21 175°; C6-C9-N11-C12 71° | 2.94 |
| 4 | C4-N5-C6-C7 110°; N5-C6-C9-O10 -64°; C6-C9-O10-H21 42°; C6-C9-N11-C12 156°; hydrogen bond O10-H···N14 2.01 Å | 5.71 |
| 5 | C4-N5-C6-C7 -45°; N5-C6-C9-O10 -61°; C6-C9-O10-H21 84°; C6-C9-N11-C12 174° | 6.22 |

**C#Cc1cn([C@@H](C#C)[C@H](O)N(C)C)nn1**

| conformer | shape | energy above the lowest (kJ/mol) |
| --- | --- | --- |
| 1 | C4-N5-C6-C7 -18°; N5-C6-C9-O10 71°; C6-C9-O10-H21 -45°; C6-C9-N11-C12 -144°; hydrogen bond O10-H···N14 2.12 Å | 0.00 |
| 2 | C4-N5-C6-C7 -49°; N5-C6-C9-O10 178°; C6-C9-O10-H21 -169°; C6-C9-N11-C12 51° | 1.62 |
| 3 | C4-N5-C6-C7 -53°; N5-C6-C9-O10 174°; C6-C9-O10-H21 63°; C6-C9-N11-C12 -168° | 2.26 |
| 4 | C4-N5-C6-C7 -46°; N5-C6-C9-O10 -64°; C6-C9-O10-H21 -75°; C6-C9-N11-C12 -49° | 2.93 |
| 5 | C4-N5-C6-C7 96°; N5-C6-C9-O10 -80°; C6-C9-O10-H21 58°; C6-C9-N11-C12 -165°; hydrogen bond O10-H···N14 2.15 Å | 7.37 |

**C=CCc1ccc(CC#N)o1**

| conformer | shape | energy above the lowest (kJ/mol) |
| --- | --- | --- |
| 1 | C1-C2-C3-C4 -5°; C2-C3-C4-C5 104°; C6-C7-C8-C9 0° | 0.00 |
| 2 | C1-C2-C3-C4 121°; C2-C3-C4-C5 -112°; C6-C7-C8-C9 0° | 0.99 |
| 3 | C1-C2-C3-C4 118°; C2-C3-C4-C5 -17°; C6-C7-C8-C9 115° | 1.72 |
| 4 | C1-C2-C3-C4 -6°; C2-C3-C4-C5 101°; C6-C7-C8-C9 111° | 2.73 |
| 5 | C1-C2-C3-C4 -124°; C2-C3-C4-C5 115°; C6-C7-C8-C9 -115° | 3.19 |

**CCOc1cc(Oc2nnno2)ccc1O**

| conformer | shape | energy above the lowest (kJ/mol) |
| --- | --- | --- |
| 1 | C1-C2-O3-C4 -178°; C2-O3-C4-C5 -3°; C5-C6-O7-C8 50°; C6-O7-C8-N9 -2°; C14-C15-O16-H25 179° | 0.00 |
| 2 | C1-C2-O3-C4 -178°; C2-O3-C4-C5 -2°; C5-C6-O7-C8 62°; C6-O7-C8-N9 -3°; C14-C15-O16-H25 179° | 0.08 |
| 3 | C1-C2-O3-C4 -179°; C2-O3-C4-C5 0°; C5-C6-O7-C8 -106°; C6-O7-C8-N9 1°; C14-C15-O16-H25 -180° | 1.82 |
| 4 | C1-C2-O3-C4 81°; C2-O3-C4-C5 -1°; C5-C6-O7-C8 48°; C6-O7-C8-N9 -3°; C14-C15-O16-H25 180° | 4.51 |